Computed electron affinities of radicals (isolated molecules, 298.15 K, ±0.03 eV):

radical: anion | electron affinity (eV)
[CH2]C(=O)Nc1ccc(NC)c(C#N)c1: [CH2-]C(=O)Nc1ccc(NC)c(C#N)c1 | 2.089
C[N]c1ccc(NC(C)=O)cc1C#N: C[N-]c1ccc(NC(C)=O)cc1C#N | 2.475
CNc1ccc([N]C(C)=O)cc1C#N: CNc1ccc([N-]C(C)=O)cc1C#N | 2.740